Computed vibrations (gas phase, harmonic)

C#CCC(C)(C)C(C)(C)C, C10H18:

Harmonic vibrations (cm^-1): 79, 110, 134, 230, 246, 263, 264, 278, 298, 314, 341, 350, 370, 371, 382, 385, 422, 466, 467, 547, 637, 648, 702, 804, 891, 902, 947, 950, 957, 964, 973, 987, 1020, 1051, 1057, 1164, 1181, 1219, 1255, 1276, 1279, 1311, 1344, 1399, 1404, 1408, 1418, 1437, 1475, 1489, 1489, 1495, 1497, 1504, 1514, 1517, 1520, 1527, 1531, 2171, 3032, 3034, 3036, 3039, 3044, 3050, 3093, 3102, 3102, 3109, 3111, 3114, 3118, 3119, 3123, 3123, 3125, 3464
Zero-point energy: 159.5 kcal/mol
Entropy at 298.15 K (vibrations below 60 cm^-1 counted as 60): 435.8 J/(mol K)
Rotational constants (GHz): 2.199, 0.859, 0.840

C=C/C=C\c1cc(/C=N/O)on1, C8H8N2O2:

Harmonic vibrations (cm^-1): 19, 85, 89, 117, 128, 146, 216, 271, 325, 362, 423, 431, 450, 453, 615, 628, 678, 729, 764, 805, 830, 836, 937, 937, 946, 963, 989, 1009, 1023, 1044, 1045, 1146, 1166, 1237, 1274, 1296, 1323, 1384, 1421, 1442, 1491, 1512, 1638, 1645, 1675, 1690, 3145, 3151, 3155, 3183, 3208, 3244, 3283, 3837
Zero-point energy: 94.1 kcal/mol
Entropy at 298.15 K (vibrations below 60 cm^-1 counted as 60): 441.9 J/(mol K)
Rotational constants (GHz): 4.425, 0.341, 0.317

CC(=O)N[C@@]1(/C=C/c2cccc(B(O)O)c2)C[C@@H]2NCC[C@@H]21, C16H21BN2O3:

Harmonic vibrations (cm^-1): 11, 29, 40, 49, 52, 74, 87, 89, 104, 129, 141, 179, 203, 208, 251, 264, 313, 328, 333, 357, 386, 406, 415, 420, 427, 451, 481, 506, 522, 549, 565, 582, 601, 634, 649, 674, 683, 715, 718, 748, 788, 810, 825, 862, 868, 883, 906, 914, 927, 936, 940, 947, 952, 971, 998, 1001, 1006, 1009, 1013, 1020, 1039, 1052, 1058, 1078, 1095, 1108, 1130, 1138, 1162, 1186, 1191, 1221, 1226, 1236, 1249, 1259, 1272, 1288, 1304, 1316, 1325, 1334, 1339, 1350, 1356, 1377, 1390, 1399, 1405, 1457, 1466, 1468, 1479, 1487, 1495, 1514, 1518, 1538, 1624, 1650, 1706, 1741, 3042, 3049, 3056, 3081, 3095, 3114, 3126, 3127, 3138, 3142, 3150, 3153, 3159, 3170, 3185, 3187, 3202, 3513, 3635, 3879, 3884
Zero-point energy: 224.5 kcal/mol
Entropy at 298.15 K (vibrations below 60 cm^-1 counted as 60): 632.9 J/(mol K)
Rotational constants (GHz): 0.455, 0.129, 0.122

CC(C)(C)C[C@@H](C=O)CO, C8H16O2:

Harmonic vibrations (cm^-1): 46, 77, 89, 142, 204, 224, 236, 267, 285, 303, 305, 326, 358, 390, 406, 471, 498, 528, 688, 757, 849, 876, 916, 945, 951, 956, 962, 1032, 1040, 1073, 1088, 1100, 1131, 1197, 1232, 1240, 1264, 1292, 1323, 1368, 1385, 1394, 1404, 1406, 1419, 1433, 1438, 1484, 1489, 1492, 1493, 1508, 1516, 1517, 1525, 1766, 2923, 3006, 3015, 3024, 3024, 3029, 3032, 3049, 3099, 3101, 3103, 3103, 3106, 3108, 3112, 3811
Zero-point energy: 145.5 kcal/mol
Entropy at 298.15 K (vibrations below 60 cm^-1 counted as 60): 444.7 J/(mol K)
Rotational constants (GHz): 2.180, 0.734, 0.641

C=CCC[C@@H](Cl)CC(C)=O, C8H13ClO:

Harmonic vibrations (cm^-1): 47, 59, 93, 108, 114, 148, 172, 219, 280, 290, 329, 390, 460, 476, 556, 574, 595, 719, 800, 835, 871, 884, 956, 961, 994, 1012, 1033, 1036, 1090, 1113, 1154, 1186, 1209, 1216, 1263, 1306, 1336, 1343, 1377, 1400, 1402, 1418, 1457, 1462, 1474, 1483, 1487, 1491, 1694, 1772, 3028, 3037, 3041, 3045, 3066, 3078, 3089, 3116, 3137, 3142, 3152, 3165, 3238
Zero-point energy: 122.2 kcal/mol
Entropy at 298.15 K (vibrations below 60 cm^-1 counted as 60): 453.2 J/(mol K)
Rotational constants (GHz): 1.284, 0.792, 0.550

Nc1cc(O)cc(/N=N/[C@@H](/C=N/O)C(=O)c2ccsc2)c1, C13H12N4O3S:

Harmonic vibrations (cm^-1): 8, 18, 29, 48, 67, 74, 80, 117, 142, 169, 206, 216, 233, 240, 282, 301, 309, 326, 330, 343, 362, 373, 411, 459, 468, 499, 512, 526, 553, 572, 592, 607, 626, 637, 642, 686, 714, 728, 771, 791, 827, 837, 849, 863, 871, 897, 914, 923, 961, 984, 1000, 1012, 1018, 1032, 1091, 1099, 1124, 1134, 1167, 1188, 1211, 1216, 1247, 1267, 1289, 1315, 1325, 1365, 1383, 1431, 1442, 1454, 1509, 1534, 1555, 1568, 1649, 1662, 1679, 1699, 1740, 3069, 3139, 3192, 3193, 3210, 3235, 3246, 3257, 3575, 3680, 3840, 3846
Zero-point energy: 151.4 kcal/mol
Entropy at 298.15 K (vibrations below 60 cm^-1 counted as 60): 610.4 J/(mol K)
Rotational constants (GHz): 0.524, 0.112, 0.106